Bond lengths and angles (computed, isolated molecules, atoms numbered as in the SMILES, hydrogens last):

**NS(=O)(=O)[C@@H]1OC[C@@H](Nc2ccc3ccccc3c2)O1**

| bond | length (Å) |
| --- | --- |
| N1-S2 | 1.637 |
| S2=O3 | 1.433 |
| S2=O4 | 1.427 |
| S2-C5 | 1.829 |
| C5-O6 | 1.384 |
| O6-C7 | 1.430 |
| C7-C8 | 1.533 |
| C8-N9 | 1.411 |
| N9-C10 | 1.404 |
| C10:C11 | 1.420 |
| C11:C12 | 1.366 |
| C12:C13 | 1.418 |
| C13:C14 | 1.415 |
| C14:C15 | 1.372 |
| C15:C16 | 1.412 |
| C16:C17 | 1.372 |
| C17:C18 | 1.417 |
| C18:C19 | 1.418 |
| C8-O20 | 1.458 |
| O20-C5 | 1.381 |
| C19:C10 | 1.374 |
| C18:C13 | 1.417 |

| angle | value (degrees) |
| --- | --- |
| N1-S2-O3 | 109.6 |
| N1-S2-O4 | 107.0 |
| N1-S2-C5 | 101.3 |
| O3-S2-O4 | 122.0 |
| O3-S2-C5 | 106.2 |
| O4-S2-C5 | 108.8 |
| S2-C5-O6 | 109.1 |
| S2-C5-O20 | 109.3 |
| O6-C5-O20 | 108.9 |
| C5-O6-C7 | 106.9 |
| O6-C7-C8 | 105.2 |
| C7-C8-N9 | 112.7 |
| C7-C8-O20 | 103.4 |
| N9-C8-O20 | 111.9 |

**NS(=O)(=O)[C@@H]1OC[C@H](Nc2ccc3ccccc3c2)O1**

| bond | length (Å) |
| --- | --- |
| N1-S2 | 1.634 |
| S2=O3 | 1.436 |
| S2=O4 | 1.426 |
| S2-C5 | 1.832 |
| C5-O6 | 1.382 |
| O6-C7 | 1.427 |
| C7-C8 | 1.532 |
| C8-N9 | 1.410 |
| N9-C10 | 1.402 |
| C10:C11 | 1.421 |
| C11:C12 | 1.366 |
| C12:C13 | 1.418 |
| C13:C14 | 1.414 |
| C14:C15 | 1.372 |
| C15:C16 | 1.412 |
| C16:C17 | 1.372 |
| C17:C18 | 1.417 |
| C18:C19 | 1.418 |
| C8-O20 | 1.460 |
| O20-C5 | 1.383 |
| C19:C10 | 1.375 |
| C18:C13 | 1.417 |

| angle | value (degrees) |
| --- | --- |
| N1-S2-O3 | 110.4 |
| N1-S2-O4 | 106.8 |
| N1-S2-C5 | 100.7 |
| O3-S2-O4 | 121.0 |
| O3-S2-C5 | 107.0 |
| O4-S2-C5 | 109.1 |
| S2-C5-O6 | 109.6 |
| S2-C5-O20 | 109.7 |
| O6-C5-O20 | 108.9 |
| C5-O6-C7 | 106.8 |
| O6-C7-C8 | 105.2 |
| C7-C8-N9 | 111.5 |
| C7-C8-O20 | 103.3 |
| N9-C8-O20 | 114.6 |